Relaxed molecules, calculated positions (Å). Atoms in the order of the SMILES, hydrogens last

{"atoms": ["C", "C", "C", "C", "C", "O", "Si", "C", "C", "C", "C", "H", "H", "H", "H", "H", "H", "H", "H", "H", "H", "H", "H", "H", "H", "H", "H", "H", "H", "H", "H", "H", "H"],
 "positions": [[2.224, -1.797, 0.492], [0.902, -2.087, 1.196], [-0.016, -2.886, 0.276], [1.157, -2.864, 2.483], [0.226, -0.775, 1.576], [-0.042, -0.001, 0.418], [-0.766, 1.468, 0.488], [-0.908, 2.11, -1.261], [-1.583, 3.484, -1.225], [0.488, 2.24, -1.876], [-1.75, 1.147, -2.101], [2.059, -1.211, -0.412], [2.897, -1.237, 1.144], [2.717, -2.729, 0.214], [-0.233, -2.327, -0.633], [-0.962, -3.112, 0.773], [0.453, -3.83, -0.002], [1.644, -3.814, 2.262], [1.805, -2.304, 3.159], [0.223, -3.079, 3.005], [-0.712, -0.987, 2.103], [0.877, -0.211, 2.255], [0.042, 2.394, 1.321], [-2.106, 1.345, 1.116], [-1.673, 3.879, -2.241], [-2.586, 3.43, -0.8], [-1.005, 4.203, -0.642], [1.115, 2.928, -1.307], [0.41, 2.628, -2.896], [0.995, 1.276, -1.919], [-1.841, 1.527, -3.123], [-1.292, 0.158, -2.149], [-2.757, 1.036, -1.697]]}

Bonds of each atom but hydrogen, with their lengths:
C1: C2 1.526, H12 1.090, H13 1.092, H14 1.090
C2: C1 1.526, C3 1.526, C4 1.525, C5 1.524
C3: C2 1.526, H15 1.089, H16 1.092, H17 1.090
C4: C2 1.525, H18 1.090, H19 1.091, H20 1.091
C5: C2 1.524, O6 1.418, H21 1.097, H22 1.097
O6: C5 1.418, Si7 1.639
Si7: O6 1.639, C8 1.869, H23 1.485, H24 1.485
C8: Si7 1.869, C9 1.531, C10 1.531, C11 1.530
C9: C8 1.531, H25 1.094, H26 1.091, H27 1.091
C10: C8 1.531, H28 1.091, H29 1.094, H30 1.090
C11: C8 1.530, H31 1.094, H32 1.091, H33 1.091

SMILES: CC(C)(C)CO[SiH2]C(C)(C)C

---

{"atoms": ["C", "O", "C", "C", "N", "C", "O", "N", "C", "C", "O", "O", "H", "H", "H", "H", "H", "H", "H", "H", "H", "H", "H", "H"],
 "positions": [[-2.915, -1.837, 0.624], [-1.617, -1.304, 0.776], [-1.649, 0.054, 1.154], [-0.208, 0.529, 1.194], [0.656, -0.293, 2.034], [0.319, 0.608, -0.235], [-0.337, 1.156, -1.123], [1.533, 0.088, -0.441], [2.126, 0.007, -1.76], [2.653, 1.342, -2.282], [3.794, 1.492, -2.622], [1.75, 2.32, -2.358], [-3.476, -1.775, 1.561], [-2.805, -2.879, 0.34], [-3.465, -1.305, -0.155], [-2.215, 0.646, 0.431], [-2.106, 0.162, 2.145], [-0.194, 1.556, 1.562], [0.31, -1.245, 2.029], [0.644, 0.033, 2.989], [1.992, -0.294, 0.372], [1.375, -0.363, -2.46], [2.959, -0.685, -1.728], [0.878, 1.988, -2.049]]}

Bonds of each atom but hydrogen, with their lengths:
C1: O2 1.411, H13 1.094, H14 1.086, H15 1.092
O2: C1 1.411, C3 1.410
C3: O2 1.410, C4 1.518, H16 1.092, H17 1.097
C4: C3 1.518, N5 1.459, C6 1.525, H18 1.091
N5: C4 1.459, H19 1.013, H20 1.009
C6: C4 1.525, O7 1.233, N8 1.337
O7: C6 1.233
N8: C6 1.337, C9 1.448, H21 1.009
C9: N8 1.448, C10 1.527, H22 1.091, H23 1.083
C10: C9 1.527, O11 1.200, O12 1.333
O11: C10 1.200
O12: C10 1.333, H24 0.983

Double bonds: C6=O7, C10=O11

SMILES: COC[C@@H](N)C(=O)NCC(=O)O

---

{"atoms": ["C", "O", "C", "O", "C", "C", "C", "C", "C", "O", "N", "O", "H", "H", "H", "H", "H", "H", "H", "H", "H", "H", "H"],
 "positions": [[-3.712, 0.342, 0.458], [-2.41, 0.871, 0.184], [-1.711, 0.155, -0.691], [-2.112, -0.844, -1.236], [-0.354, 0.72, -0.967], [0.72, -0.215, -1.432], [1.82, -0.408, -0.394], [1.316, -0.957, 0.921], [2.363, -1.303, 1.947], [0.133, -1.102, 1.139], [-0.237, 1.988, -0.842], [1.055, 2.405, -1.19], [-4.154, 1.021, 1.178], [-3.626, -0.659, 0.873], [-4.305, 0.304, -0.452], [1.164, 0.193, -2.341], [0.251, -1.167, -1.669], [2.326, 0.538, -0.188], [2.588, -1.084, -0.778], [1.888, -1.646, 2.86], [3.021, -2.079, 1.557], [2.983, -0.43, 2.154], [0.989, 3.358, -1.09]]}

Bonds of each atom but hydrogen, with their lengths:
C1: O2 1.432, H13 1.084, H14 1.087, H15 1.087
O2: C1 1.432, C3 1.329
C3: O2 1.329, O4 1.207, C5 1.496
O4: C3 1.207
C5: C3 1.496, C6 1.498, N11 1.280
C6: C5 1.498, C7 1.525, H16 1.091, H17 1.087
C7: C6 1.525, C8 1.512, H18 1.092, H19 1.093
C8: C7 1.512, C9 1.506, O10 1.212
C9: C8 1.506, H20 1.085, H21 1.090, H22 1.091
O10: C8 1.212
N11: C5 1.280, O12 1.402
O12: N11 1.402, H23 0.961

Double bonds: C3=O4, C5=N11, C8=O10

SMILES: COC(=O)/C(CCC(C)=O)=N/O

---

{"atoms": ["C", "O", "N", "C", "O", "N", "C", "C", "C", "C", "C", "C", "C", "H", "H", "H", "H", "H", "H", "H", "H", "H", "H", "H", "H"],
 "positions": [[3.361, 2.315, 1.063], [2.441, 1.84, 0.084], [1.292, 2.659, 0.122], [0.096, 1.968, 0.386], [-0.966, 2.495, 0.116], [0.252, 0.779, 1.014], [-0.903, -0.065, 1.269], [-1.189, -1.034, 0.15], [-0.943, -2.395, 0.306], [-1.188, -3.284, -0.737], [-1.683, -2.815, -1.946], [-1.933, -1.455, -2.11], [-1.69, -0.569, -1.068], [4.213, 1.642, 1.013], [3.674, 3.331, 0.834], [2.913, 2.285, 2.054], [1.217, 3.16, -0.753], [1.161, 0.356, 0.928], [-1.748, 0.603, 1.42], [-0.73, -0.611, 2.196], [-0.561, -2.764, 1.25], [-0.996, -4.339, -0.601], [-1.878, -3.504, -2.756], [-2.325, -1.088, -3.048], [-1.886, 0.489, -1.188]]}

Bonds of each atom but hydrogen, with their lengths:
C1: O2 1.425, H14 1.087, H15 1.088, H16 1.088
O2: C1 1.425, N3 1.412
N3: O2 1.412, C4 1.406, H17 1.011
C4: N3 1.406, O5 1.216, N6 1.354
O5: C4 1.216
N6: C4 1.354, C7 1.453, H18 1.006
C7: N6 1.453, C8 1.508, H19 1.088, H20 1.090
C8: C7 1.508, C9 1.392, C13 1.397
C9: C8 1.392, C10 1.392, H21 1.083
C10: C9 1.392, C11 1.388, H22 1.081
C11: C10 1.388, C12 1.392, H23 1.081
C12: C11 1.392, C13 1.389, H24 1.081
C13: C8 1.397, C12 1.389, H25 1.083

Double bond: C4=O5
Aromatic bonds: C8:C9, C8:C13, C9:C10, C10:C11, C11:C12, C12:C13

SMILES: CONC(=O)NCc1ccccc1

---

{"atoms": ["N", "C", "C", "C", "C", "C", "C", "C", "C", "C", "O", "N", "O", "C", "C", "H", "H", "H", "H", "H", "H", "H", "H", "H", "H", "H", "H"],
 "positions": [[-5.238, 2.898, -0.19], [-4.248, 2.352, 0.057], [-3.019, 1.676, 0.361], [-1.845, 2.411, 0.545], [-0.662, 1.753, 0.832], [-0.626, 0.361, 0.945], [0.678, -0.336, 1.236], [1.641, -0.191, 0.093], [1.321, -0.823, -1.229], [1.967, -2.19, -1.366], [1.403, -3.033, -0.366], [2.704, 0.477, 0.337], [3.542, 0.542, -0.795], [-1.804, -0.361, 0.76], [-2.998, 0.286, 0.47], [-1.871, 3.488, 0.459], [0.251, 2.318, 0.967], [0.501, -1.399, 1.401], [1.141, 0.086, 2.128], [0.241, -0.934, -1.324], [1.677, -0.184, -2.035], [3.047, -2.102, -1.235], [1.765, -2.59, -2.363], [1.861, -3.873, -0.383], [4.265, 1.085, -0.475], [-1.783, -1.44, 0.841], [-3.909, -0.276, 0.325]]}

Bonds of each atom but hydrogen, with their lengths:
N1: C2 1.157
C2: N1 1.157, C3 1.435
C3: C2 1.435, C4 1.397, C15 1.394
C4: C3 1.397, C5 1.384, H16 1.081
C5: C4 1.384, C6 1.397, H17 1.082
C6: C5 1.397, C7 1.507, C14 1.394
C7: C6 1.507, C8 1.502, H18 1.090, H19 1.090
C8: C7 1.502, C9 1.500, N12 1.279
C9: C8 1.500, C10 1.518, H20 1.090, H21 1.088
C10: C9 1.518, O11 1.424, H22 1.091, H23 1.093
O11: C10 1.424, H24 0.957
N12: C8 1.279, O13 1.410
O13: N12 1.410, H25 0.959
C14: C6 1.394, C15 1.389, H26 1.082
C15: C3 1.394, C14 1.389, H27 1.080

Double bond: C8=N12
Triple bond: N1#C2
Aromatic bonds: C3:C4, C3:C15, C4:C5, C5:C6, C6:C14, C14:C15

SMILES: N#Cc1ccc(C/C(CCO)=N/O)cc1

---

{"atoms": ["C", "C", "O", "O", "C", "N", "C", "N", "C", "C", "O", "H", "H", "H", "H", "H", "H", "H", "H", "H", "H"],
 "positions": [[-2.602, -1.637, 1.541], [-1.312, -1.546, 0.788], [-0.646, -2.477, 0.418], [-0.977, -0.252, 0.559], [0.231, -0.009, -0.215], [1.428, -0.535, 0.362], [0.035, -0.6, -1.559], [-0.13, -0.981, -2.637], [0.301, 1.511, -0.327], [1.448, 2.015, -1.193], [2.717, 1.83, -0.601], [-2.541, -1.05, 2.455], [-3.402, -1.222, 0.933], [-2.81, -2.676, 1.769], [1.589, -0.114, 1.268], [1.366, -1.54, 0.457], [0.404, 1.906, 0.684], [-0.649, 1.859, -0.731], [1.33, 3.087, -1.331], [1.401, 1.549, -2.182], [2.818, 0.883, -0.457]]}

Bonds of each atom but hydrogen, with their lengths:
C1: C2 1.496, H12 1.088, H13 1.087, H14 1.084
C2: C1 1.496, O3 1.203, O4 1.356
O3: C2 1.203
O4: C2 1.356, C5 1.455
C5: O4 1.455, N6 1.429, C7 1.481, C9 1.526
N6: C5 1.429, H15 1.012, H16 1.011
C7: C5 1.481, N8 1.155
N8: C7 1.155
C9: C5 1.526, C10 1.523, H17 1.090, H18 1.089
C10: C9 1.523, O11 1.412, H19 1.087, H20 1.094
O11: C10 1.412, H21 0.963

Double bond: C2=O3
Triple bond: C7#N8

SMILES: CC(=O)O[C@@](N)(C#N)CCO